Isomers (computed, gas phase, 298.15 K)

**C13H18FN3O2S (±0.9 kcal/mol)**

isomer: enthalpy above the lowest of these (kcal/mol)
O=C(Nc1ccnc(F)c1CCO)[C@H]1CCN[C@@H](S)C1: 0.0
CC(=O)Nc1c([C@H](C)CF)nc2c(c1S)OCNCC2: 6.7
C=C(C/C=C\O[C@H]1CC[C@H](NC)OC1)c1nnc(F)s1: 74.8

**C6H4N4O2S (±0.2 kcal/mol)**

C#Cc1nnc(/C=N\O/C=N\O)s1: 0.0
C#Cc1nnc(/C=N/O/C=N\O)s1: 1.2
C#Cc1nnc(/C=N\O/C=N/O)s1: 2.7
C#Cc1nnc(/C=N/O/C=N/O)s1: 3.1

**C11H22N2 (±0.2 kcal/mol)**

CC[C@H]1NCC[C@H]2NCCC[C@]12C: 0.0
CC[C@H]1NCC[C@H]2NCCC[C@@]12C: 2.6
CC[C@H]1NCC[C@@H]2NCCC[C@@]12C: 4.3
CC[C@H]1NCC[C@@H]2NCCC[C@]12C: 4.4